# Computed vibrations (gas phase, harmonic)

## c1cc2c(cn1)S[C@H]1NCNC[C@@H]21, C9H11N3S

Vibrational wavenumbers, cm⁻¹: 44, 86, 143, 187, 242, 265, 371, 384, 418, 424, 491, 499, 519, 587, 608, 646, 730, 740, 758, 771, 790, 826, 857, 895, 935, 943, 973, 980, 1000, 1052, 1086, 1117, 1134, 1149, 1163, 1184, 1211, 1236, 1252, 1261, 1272, 1282, 1309, 1342, 1372, 1397, 1406, 1434, 1486, 1495, 1504, 1506, 1531, 1600, 1623, 3023, 3033, 3043, 3097, 3098, 3112, 3174, 3177, 3191, 3534, 3547
Zero-point energy: 123.7 kcal/mol
Entropy at 298.15 K (vibrations below 60 cm^-1 counted as 60): 416.2 J/(mol K)
Rotational constants (GHz): 1.215, 0.691, 0.528

## CN(C[C@H](Oc1ncno1)C(F)F)CN(C)c1ncns1, C10H14F2N6O2S

Vibrational wavenumbers, cm⁻¹: 12, 20, 22, 43, 49, 60, 71, 82, 105, 108, 135, 161, 191, 218, 231, 245, 251, 298, 311, 327, 334, 360, 388, 444, 491, 505, 533, 552, 591, 635, 638, 660, 703, 720, 761, 762, 776, 880, 884, 900, 926, 926, 933, 956, 968, 973, 1041, 1054, 1065, 1078, 1120, 1132, 1137, 1148, 1163, 1185, 1197, 1212, 1225, 1261, 1272, 1288, 1304, 1324, 1345, 1350, 1364, 1366, 1390, 1404, 1422, 1434, 1446, 1450, 1465, 1491, 1495, 1501, 1503, 1510, 1520, 1526, 1569, 1603, 1641, 2966, 3013, 3021, 3024, 3074, 3080, 3088, 3103, 3115, 3123, 3125, 3151, 3220, 3270
Zero-point energy: 166.6 kcal/mol
Entropy at 298.15 K (vibrations below 60 cm^-1 counted as 60): 627.5 J/(mol K)
Rotational constants (GHz): 0.365, 0.194, 0.170

## FC(F)C1=NNCC1, C4H6F2N2

Vibrational wavenumbers, cm⁻¹: 64, 123, 196, 224, 389, 450, 552, 589, 651, 742, 783, 870, 919, 965, 1043, 1072, 1076, 1088, 1133, 1194, 1225, 1289, 1349, 1369, 1374, 1416, 1461, 1488, 1519, 1670, 3017, 3052, 3131, 3135, 3138, 3587
Zero-point energy: 67.7 kcal/mol
Entropy at 298.15 K (vibrations below 60 cm^-1 counted as 60): 353.8 J/(mol K)
Rotational constants (GHz): 4.437, 1.316, 1.265